Enthalpies of isomers, calculated (isolated molecules, 298.15 K)

C6H7Cl (±0.7 kJ/mol)

isomer,relative enthalpy (kJ/mol)
CC#C/C=C\CCl,0.0
CC#C/C=C/CCl,2.0

C5H9NO (±0.7 kJ/mol)

isomer,relative enthalpy (kJ/mol)
C=C(C)/C=N/CO,0.0
C=C(C)/C=N\CO,25.9

C14H24N6O3S (±1.4 kJ/mol)

isomer,relative enthalpy (kJ/mol)
NC(=O)c1nc(CO[C@]2(CCO)CC[C@H]3NCNC[C@@H]3SC2)n[nH]1,0.0
NC(=O)c1nc(CO[C@]2(CCO)CC[C@@H]3NCNC[C@H]3SC2)n[nH]1,6.5
NC(=O)c1nc(CO[C@]2(CCO)CC[C@@H]3NCNC[C@@H]3SC2)n[nH]1,21.0
NC(=O)c1nc(CO[C@]2(CCO)CC[C@H]3NCNC[C@H]3SC2)n[nH]1,22.5

C11H12O (±0.9 kJ/mol)

isomer,relative enthalpy (kJ/mol)
C#CC[C@@H]1C=C[C@@H](C(C)=O)C=C1,0.0
C#CC[C@@H]1C=C[C@H](C(C)=O)C=C1,0.3

C11H17F3N2O4S (±4 kJ/mol)

isomer,relative enthalpy (kJ/mol)
CCO[C@H]1NC[C@]2(C(=O)O)NCSC[C@H]2[C@@H]1OC(F)(F)F,0.0
CC(=O)[C@]1(OC(F)(F)F)NC[C@@]2(S(C)(=O)=O)CNCC[C@H]21,55.9

C5H10BrN (±1.4 kJ/mol)

isomer,relative enthalpy (kJ/mol)
Br[C@H]1CCCNC1,0.0
NCC/C=C/CBr,61.1